**Calculated electron affinities of radicals (isolated molecules, 298.15 K, machine-learned potential, ±2 kJ/mol)**

radical	anion	electron affinity (kJ/mol)
CN[CH]C(=O)N(C)C1CNCS1	CN[CH-]C(=O)N(C)C1CNCS1	129
C[N]CC(=O)N(C)C1CNCS1	C[N-]CC(=O)N(C)C1CNCS1	133
C=CC[C](NC(=C)C)C(=O)O	C=CC[C-](NC(=C)C)C(=O)O	147
C=CCC([N]C(=C)C)C(=O)O	C=CCC([N-]C(=C)C)C(=O)O	207
O=C([CH]C1CC1)OC[N+](=O)[O-]	O=C([CH-]C1CC1)OC[N+](=O)[O-]	207
NNC1OC[C]1C(=O)O	NNC1OC[C-]1C(=O)O	208
CC(=O)[C]1CC(=O)N(Br)C1	CC(=O)[C-]1CC(=O)N(Br)C1	215
CC(=O)Oc1cc([S])n[nH]1	CC(=O)Oc1cc([S-])n[nH]1	222
CC(=O)C1[CH]C(=O)N(Br)C1	CC(=O)C1[CH-]C(=O)N(Br)C1	236
CN(C)C1=Nc2ccccc2[N]1	CN(C)c1nc2ccccc2[n-]1	239
[CH2]C(=O)C1CC(=O)N(Br)C1	[CH2-]C(=O)C1CC(=O)N(Br)C1	246
[CH2]C(=O)Oc1cc(S)n[nH]1	[CH2-]C(=O)Oc1cc(S)n[nH]1	262
[C]#CNC(NC)Oc1conn1	[C-]#CNC(NC)Oc1conn1	264
C#C[N]C(NC)Oc1conn1	C#C[N-]C(NC)Oc1conn1	270
CC(=O)OC1=CC(S)=N[N]1	CC(=O)Oc1cc(S)n[n-]1	281
NNC1OCC1C([O])=O	NNC1OCC1C(=O)[O-]	365